# Reaction enthalpies from bond strengths (calculated, isolated molecules, 298.15 K, bond dissociation enthalpies in kJ/mol, ±2 kJ/mol)

OCCc1ncco1 + chloromethane, CCl → Cc1coc(CCO)n1 + hydrogen chloride, Cl
Broken: C-H in OCCc1ncco1 499.8, C-Cl in chloromethane, CCl 349.7
Formed: C-C in Cc1coc(CCO)n1 469.2, H-Cl in hydrogen chloride, Cl 431.1
ΔH = 849.5 - 900.3 = -50.8 kJ/mol